## Calculated proton affinities (isolated molecules, 298.15 K, machine-learned potential, ±0.6 kcal/mol)

### O=C1OCC(Oc2ccccc2)C1F

| ion formed | atom | proton affinity (kcal/mol) |
| --- | --- | --- |
| [OH+]=C1OCC(Oc2ccccc2)C1F | O | 193.2 |
| O=C1OCC([OH+]c2ccccc2)C1F | O | 181.8 |
| O=C1[OH+]CC(Oc2ccccc2)C1F | O | 176.3 |

### COC(=O)c1cc(N)[nH]n1

| ion formed | atom | proton affinity (kcal/mol) |
| --- | --- | --- |
| COC(=O)c1cc(N)[nH][nH+]1 | N | 222.4 |
| COC(=[OH+])c1cc(N)[nH]n1 | O | 214.1 |
| C[OH+]C(=O)c1cc(N)[nH]n1 | O | 195.6 |
| COC(=O)c1cc([NH3+])[nH]n1 | N | 194.8 |

### O=C(O)c1ncc(C(F)(F)F)cn1

| ion formed | atom | proton affinity (kcal/mol) |
| --- | --- | --- |
| O=C(O)c1ncc(C(F)(F)F)c[nH+]1 | N | 204.8 |
| OC(=[OH+])c1ncc(C(F)(F)F)cn1 | O | 197.1 |
| O=C([OH2+])c1ncc(C(F)(F)F)cn1 | O | 174.4 |

### O=C(S)CCc1ccccc1

| ion formed | atom | proton affinity (kcal/mol) |
| --- | --- | --- |
| [OH+]=C(S)CCc1ccccc1 | O | 202.5 |

### CC(C)C1CCNCN1

| ion formed | atom | proton affinity (kcal/mol) |
| --- | --- | --- |
| CC(C)C1CCNC[NH2+]1 | N | 230.9 |
| CC(C)C1CC[NH2+]CN1 | N | 228.9 |

### N#CN1CC(CO)CC1=O

| ion formed | atom | proton affinity (kcal/mol) |
| --- | --- | --- |
| N#CN1CC(CO)CC1=[OH+] | O | 200.6 |
| [NH+]#CN1CC(CO)CC1=O | N | 199.8 |
| N#CN1CC(C[OH2+])CC1=O | O | 179.5 |

### NC(=O)CSC1c2cnncc2C1C(=O)NC1CCCCS1

| ion formed | atom | proton affinity (kcal/mol) |
| --- | --- | --- |
| NC(=O)CSC1c2cn[nH+]cc2C1C(=O)NC1CCCCS1 | N | 231.0 |
| NC(=O)CSC1c2c[nH+]ncc2C1C(=O)NC1CCCCS1 | N | 229.9 |
| NC(=O)CSC1c2cnncc2C1C(=[OH+])NC1CCCCS1 | O | 221.5 |
| NC(=[OH+])CSC1c2cnncc2C1C(=O)NC1CCCCS1 | O | 216.9 |

### CC(=O)Oc1ccncc1-c1ccccc1

| ion formed | atom | proton affinity (kcal/mol) |
| --- | --- | --- |
| CC(=O)Oc1cc[nH+]cc1-c1ccccc1 | N | 227.9 |

### CC(=O)c1ncccc1[N+](=O)[O-]

| ion formed | atom | proton affinity (kcal/mol) |
| --- | --- | --- |
| CC(=O)c1[nH+]cccc1[N+](=O)[O-] | N | 210.6 |
| CC(=[OH+])c1ncccc1[N+](=O)[O-] | O | 202.0 |

### N#CC=CC=Nc1ccc(F)cc1

| ion formed | atom | proton affinity (kcal/mol) |
| --- | --- | --- |
| N#CC=CC=[NH+]c1ccc(F)cc1 | N | 214.1 |
| [NH+]#CC=CC=Nc1ccc(F)cc1 | N | 192.8 |